**Computed tautomers (isolated molecules, 298.15 K, from a machine-learned potential, ±4 kJ/mol)**

| tautomer A | tautomer B | ΔH (A to B) (kJ/mol) | ΔG (A to B) (kJ/mol) | B at equilibrium (%) |
| --- | --- | --- | --- | --- |
| NN=C1CC(=O)CC(CC=C2N=NN=N2)=C1S(N)(=O)=O | NNc1cc(O)cc(C=Cc2nnn[nH]2)c1S(N)(=O)=O | -161 | -159 | >99 |
| N=NC1=C(S(N)(=O)=O)C(=CCc2nnn[nH]2)CC(O)=C1 | NNc1cc(O)cc(C=Cc2nnn[nH]2)c1S(N)(=O)=O | -121 | -118 | >99 |
| NNC1=CC(=O)CC(C=Cc2nn[nH]n2)=C1S(N)(=O)=O | NNc1cc(O)cc(C=Cc2nnn[nH]2)c1S(N)(=O)=O | -70 | -63 | >99 |
| NN=C1CC(=O)CC(C=Cc2nn[nH]n2)=C1S(N)(=O)=O | NNc1cc(O)cc(C=Cc2nnn[nH]2)c1S(N)(=O)=O | -70 | -63 | >99 |